**Calculated conformers (isolated molecules, atoms numbered as in the SMILES, hydrogens last, from a machine-learned potential, ±0.4 kJ/mol)**

NCc1ccc([N+](=O)[O-])[nH]1:

conformer	shape	relative energy (kJ/mol)
1	H11-N1-C2-C3 -167°; N1-C2-C3-C4 -151°; C5-C6-N7-O8 179°	0.00
2	H11-N1-C2-C3 55°; N1-C2-C3-C4 -99°; C5-C6-N7-O8 -180°	9.62
3	H11-N1-C2-C3 174°; N1-C2-C3-C4 -24°; C5-C6-N7-O8 180°	9.92

Nc1ccc(-c2ccc(-c3cccs3)[nH]2)cc1:

conformer	shape	relative energy (kJ/mol)
1	H18-N1-C2-C3 -156°; C4-C5-C6-C7 -26°; C8-C9-C10-C11 -158°	0.00
2	H18-N1-C2-C3 157°; C4-C5-C6-C7 -24°; C8-C9-C10-C11 -18°	1.13
3	H18-N1-C2-C3 157°; C4-C5-C6-C7 -28°; C8-C9-C10-C11 -4°	1.46

Nc1ccc(-c2ccc(B(O)O)[nH]2)cc1:

conformer	shape	relative energy (kJ/mol)
1	H16-N1-C2-C3 -26°; C4-C5-C6-C7 153°; C8-C9-B10-O11 -1°; C9-B10-O11-H22 0°; C9-B10-O12-H23 -180°	0.00
2	H16-N1-C2-C3 -27°; C4-C5-C6-C7 154°; C8-C9-B10-O11 -1°; C9-B10-O11-H22 -180°; C9-B10-O12-H23 -180°	13.98
3	H16-N1-C2-C3 -27°; C4-C5-C6-C7 149°; C8-C9-B10-O11 11°; C9-B10-O11-H22 -177°; C9-B10-O12-H23 7°	15.64

Nc1ccc(-c2ccc(C(=O)O)[nH]2)cc1:

conformer	shape	relative energy (kJ/mol)
1	H16-N1-C2-C3 -158°; C4-C5-C6-C7 26°; C8-C9-C10-O11 -179°; C9-C10-O12-H22 180°	0.00
2	H16-N1-C2-C3 157°; C4-C5-C6-C7 -28°; C8-C9-C10-O11 -1°; C9-C10-O12-H22 180°	5.42
3	H16-N1-C2-C3 26°; C4-C5-C6-C7 26°; C8-C9-C10-O11 -179°; C9-C10-O12-H22 0°	17.46

Nc1ccc(-c2ccc(CCl)[nH]2)cc1:

conformer	shape	relative energy (kJ/mol)
1	H15-N1-C2-C3 26°; C4-C5-C6-C7 -152°; C8-C9-C10-Cl11 -121°	0.00
2	H15-N1-C2-C3 26°; C4-C5-C6-C7 27°; C8-C9-C10-Cl11 118°	0.67

Nc1ccc(-c2ccc(OC(F)(F)F)[nH]2)cc1:

conformer	shape	relative energy (kJ/mol)
1	H18-N1-C2-C3 -26°; C4-C5-C6-C7 152°; C8-C9-O10-C11 -87°; C9-O10-C11-F12 -59°	0.00
2	H18-N1-C2-C3 157°; C4-C5-C6-C7 -27°; C8-C9-O10-C11 -10°; C9-O10-C11-F12 -59°	4.62